**Calculated electron affinities of radicals (isolated molecules, 298.15 K, ±0.6 kcal/mol)**

radical: anion; electron affinity (kcal/mol)
[O]C(N=Cc1ccccn1)c1ccccc1: [O-]C(N=Cc1ccccn1)c1ccccc1; 66.2